**Dissociation curves of BCC#N and ethane, CC, B···C (calculated, isolated molecules, molecules kept rigid in the shapes that they have in contact, zero with the same shapes far apart, ±0.1 kcal/mol)**

distance (Å): interaction energy (kcal/mol)
- 2.55: -1.3
- 2.75: -3.0
- 2.95: -3.4
- 3.15: -3.2
- 3.35: -2.7
- 3.65: -2.0
- 3.95: -1.4
- 4.45: -0.8
- 4.95: -0.5
- 5.95: -0.2
- 6.95: -0.1
- 8.95: 0.0